Calculated conformers (isolated molecules, atoms numbered as in the SMILES, hydrogens last, machine-learned potential, ±0.1 kcal/mol):

**O=C/C=C\C(=O)OCC(=O)O**

| conformer | shape | relative energy (kcal/mol) |
| --- | --- | --- |
| 1 | O1-C2-C3-C4 -176°; C3-C4-C5-O6 7°; C4-C5-O7-C8 176°; C5-O7-C8-C9 -73°; O7-C8-C9-O10 -5° | 0.00 |
| 2 | O1-C2-C3-C4 178°; C3-C4-C5-O6 -2°; C4-C5-O7-C8 -177°; C5-O7-C8-C9 74°; O7-C8-C9-O10 5° | 0.00 |
| 3 | O1-C2-C3-C4 -172°; C3-C4-C5-O6 -142°; C4-C5-O7-C8 -175°; C5-O7-C8-C9 76°; O7-C8-C9-O10 5° | 0.79 |
| 4 | O1-C2-C3-C4 179°; C3-C4-C5-O6 0°; C4-C5-O7-C8 -179°; C5-O7-C8-C9 71°; O7-C8-C9-O10 -169° | 0.95 |

**O=C/C=C/C(=O)OCC(F)F**

| conformer | shape | relative energy (kcal/mol) |
| --- | --- | --- |
| 1 | O1-C2-C3-C4 179°; C3-C4-C5-O6 0°; C4-C5-O7-C8 179°; C5-O7-C8-C9 79°; O7-C8-C9-F10 61° | 0.00 |
| 2 | O1-C2-C3-C4 -178°; C3-C4-C5-O6 -180°; C4-C5-O7-C8 -178°; C5-O7-C8-C9 -79°; O7-C8-C9-F10 -178° | 0.35 |
| 3 | O1-C2-C3-C4 -179°; C3-C4-C5-O6 1°; C4-C5-O7-C8 -180°; C5-O7-C8-C9 179°; O7-C8-C9-F10 175° | 0.39 |
| 4 | O1-C2-C3-C4 -179°; C3-C4-C5-O6 -180°; C4-C5-O7-C8 179°; C5-O7-C8-C9 -178°; O7-C8-C9-F10 -174° | 0.70 |
| 5 | O1-C2-C3-C4 -179°; C3-C4-C5-O6 177°; C4-C5-O7-C8 176°; C5-O7-C8-C9 -103°; O7-C8-C9-F10 -62° | 1.59 |

**O=C/C=C\C(=O)OCC1CC1**

| conformer | shape | relative energy (kcal/mol) |
| --- | --- | --- |
| 1 | O1-C2-C3-C4 179°; C3-C4-C5-O6 -3°; C4-C5-O7-C8 178°; C5-O7-C8-C9 -93°; O7-C8-C9-C10 86° | 0.00 |
| 2 | O1-C2-C3-C4 179°; C3-C4-C5-O6 -7°; C4-C5-O7-C8 179°; C5-O7-C8-C9 -78°; O7-C8-C9-C10 -145° | 0.04 |
| 3 | O1-C2-C3-C4 -179°; C3-C4-C5-O6 0°; C4-C5-O7-C8 180°; C5-O7-C8-C9 178°; O7-C8-C9-C10 -151° | 0.17 |
| 4 | O1-C2-C3-C4 179°; C3-C4-C5-O6 165°; C4-C5-O7-C8 179°; C5-O7-C8-C9 -179°; O7-C8-C9-C10 80° | 1.19 |